**Conformers of C[C@@H](CO)c1c(SCO)cc(Cl)c2nc(S(=O)(=O)NCN)ccc12, calculated (isolated molecules, atoms numbered as in the SMILES, hydrogens last, machine-learned potential, ±0.1 kcal/mol)**

conformer: shape, ΔE (kcal/mol)
1: C1-C2-C3-O4 -169°; C2-C3-O4-H31 67°; C1-C2-C5-C6 115°; C5-C6-S7-C8 109°; C6-S7-C8-O9 -74°; hydrogen bond O9-H···O4 2.17 Å, 0.00
2: C1-C2-C3-O4 -75°; C2-C3-O4-H31 174°; C1-C2-C5-C6 116°; C5-C6-S7-C8 71°; C6-S7-C8-O9 57°, 2.48
3: C1-C2-C3-O4 -99°; C2-C3-O4-H31 177°; C1-C2-C5-C6 113°; C5-C6-S7-C8 88°; C6-S7-C8-O9 -57°; hydrogen bond O9-H···O4 2.06 Å, 2.82
4: C1-C2-C3-O4 -174°; C2-C3-O4-H31 -72°; C1-C2-C5-C6 114°; C5-C6-S7-C8 86°; C6-S7-C8-O9 62°, 3.19
5: C1-C2-C3-O4 -91°; C2-C3-O4-H31 -64°; C1-C2-C5-C6 110°; C5-C6-S7-C8 89°; C6-S7-C8-O9 -64°; hydrogen bond O4-H···O9 2.26 Å, 3.43